Geometry and vibrations, calculated (isolated molecules, Å, at the energy minimum)

C[C@H]1C[C@H](/C=C/N2CC[C@@H](N)N[C@H]2OC(=O)c2cc[nH]c2)CN1, C16H25N5O2:

48
C[C@H]1C[C@H](/C=C/N2CC[C@@H](N)N[C@H]2OC(=O)c2cc[nH]c2)CN1 C16H25N5O2
H -0.131 1.351 -2.071
H -2.523 3.813 -0.722
C 0.811 -0.586 -0.102
C -4.381 2.102 4.643
C 2.915 -1.601 -2.850
N 0.229 2.418 0.402
H 4.044 -5.324 -2.506
C 0.975 -1.261 -1.247
H -1.837 1.807 -2.182
C 3.263 -5.223 -3.263
H 0.419 3.189 1.030
H -4.068 3.515 6.186
H -3.765 0.916 2.912
C -1.027 1.574 -1.490
H 4.410 -2.970 -2.872
H 3.713 -5.371 -4.244
C 1.963 -3.560 -1.800
N -0.322 0.102 0.334
H -2.482 2.740 0.511
H 2.908 -1.933 -0.720
C 2.208 -2.049 -1.551
H 1.613 -0.583 0.627
H 1.848 -3.774 -3.943
H 2.532 -6.012 -3.094
H 2.166 -1.253 -3.568
C -0.042 1.238 1.157
C -3.537 1.648 3.665
H -1.714 3.831 5.372
N 3.571 -2.778 -3.412
H -1.548 -0.525 -1.225
C -0.751 2.794 -0.605
H -2.298 0.554 -0.067
N -1.932 3.416 -0.003
C -2.426 3.160 4.928
N -3.692 3.019 5.401
H 0.201 -1.269 -2.007
C -1.382 0.370 -0.630
H 0.900 -3.800 -1.793
C -1.068 2.202 3.058
H 3.623 -0.790 -2.689
H -0.287 3.567 -1.219
H 0.804 1.035 1.806
C -2.293 2.320 3.844
H -5.401 1.852 4.867
O -0.031 2.781 3.299
O -1.223 1.366 2.015
H 2.435 -4.157 -1.018
C 2.613 -3.861 -3.166

Vibrational wavenumbers, cm⁻¹: 13, 18, 28, 41, 48, 62, 79, 95, 103, 140, 166, 187, 204, 218, 233, 248, 253, 283, 291, 304, 343, 369, 396, 416, 437, 454, 457, 481, 530, 532, 561, 598, 612, 620, 639, 645, 688, 722, 738, 773, 787, 807, 815, 820, 832, 844, 856, 866, 876, 877, 881, 904, 909, 922, 932, 955, 965, 968, 988, 1019, 1032, 1035, 1061, 1067, 1089, 1094, 1096, 1110, 1127, 1137, 1153, 1154, 1174, 1184, 1192, 1208, 1230, 1253, 1262, 1270, 1271, 1288, 1297, 1311, 1317, 1328, 1348, 1352, 1365, 1369, 1377, 1381, 1393, 1404, 1415, 1417, 1425, 1428, 1453, 1464, 1470, 1478, 1494, 1501, 1504, 1504, 1506, 1515, 1532, 1604, 1647, 1716, 1758, 3017, 3025, 3030, 3035, 3046, 3046, 3062, 3064, 3093, 3100, 3104, 3111, 3122, 3125, 3126, 3149, 3157, 3262, 3280, 3283, 3474, 3494, 3547, 3588, 3686
Zero-point energy: 260.8 kcal/mol
Entropy at 298.15 K (vibrations below 60 cm^-1 counted as 60): 645.1 J/(mol K)
Rotational constants (GHz): 0.654, 0.091, 0.087

C[C@H]1C[C@H](/C=C\N2CC[C@H](N)N[C@@H]2OC(=O)c2cc[nH]c2)CN1, C16H25N5O2:

48
C[C@H]1C[C@H](/C=C\N2CC[C@H](N)N[C@@H]2OC(=O)c2cc[nH]c2)CN1 C16H25N5O2
H 2.442 -3.119 -0.251
H 3.021 0.361 -0.610
N 2.979 -2.300 0.008
H -0.544 -0.304 0.254
H 2.788 0.044 2.416
H 3.914 -2.623 0.226
C 0.016 -1.772 -1.743
N 0.965 -1.434 1.040
C -3.064 0.998 3.882
N 0.061 -2.952 -5.159
H -0.233 -3.556 -5.903
C 0.977 -1.933 -5.285
H 3.078 1.655 0.603
H 1.749 -0.507 -3.814
H -2.319 0.719 4.626
C 0.528 -0.418 0.152
C 0.241 -2.023 -3.166
C -0.392 -3.017 -3.880
H -4.111 1.696 1.735
O 0.738 -0.750 -1.288
H -2.374 3.917 1.012
H -2.226 2.930 3.527
H -0.757 3.276 -0.835
C 2.659 0.677 0.373
C 2.384 -1.664 1.192
N 1.204 0.807 0.383
H -1.118 -3.742 -3.560
C -2.800 2.928 0.817
C -1.665 1.909 0.646
C 3.071 -0.329 1.432
O -0.740 -2.427 -1.046
H -3.447 3.005 -0.055
H -2.112 1.019 0.186
C -0.543 2.417 -0.211
C -1.298 1.581 2.110
C 1.110 -1.336 -4.061
H -1.102 0.520 2.260
H -3.332 0.098 3.324
H 0.437 -2.278 0.870
H 1.450 -1.728 -6.228
C 0.703 1.934 -0.294
H -3.951 1.360 4.402
N -3.549 2.501 1.992
H 1.426 2.447 -0.920
H 2.492 -2.287 2.086
H -0.393 2.116 2.396
C -2.518 2.053 2.944
H 4.153 -0.468 1.411

Vibrational wavenumbers, cm⁻¹: 8, 14, 30, 37, 55, 63, 70, 80, 98, 128, 167, 182, 202, 210, 224, 238, 253, 257, 280, 319, 335, 354, 398, 412, 439, 452, 468, 521, 523, 543, 561, 571, 620, 634, 644, 645, 698, 721, 722, 737, 773, 781, 795, 816, 820, 836, 843, 856, 875, 878, 884, 904, 908, 916, 934, 949, 964, 971, 1013, 1019, 1031, 1040, 1061, 1068, 1087, 1092, 1093, 1112, 1119, 1132, 1152, 1172, 1179, 1190, 1204, 1217, 1227, 1239, 1261, 1269, 1271, 1290, 1300, 1307, 1333, 1343, 1346, 1357, 1365, 1376, 1381, 1388, 1394, 1407, 1414, 1427, 1430, 1449, 1469, 1470, 1472, 1476, 1493, 1501, 1505, 1506, 1510, 1527, 1531, 1604, 1650, 1700, 1728, 2983, 3002, 3016, 3024, 3026, 3030, 3055, 3056, 3099, 3101, 3104, 3106, 3109, 3122, 3136, 3161, 3167, 3264, 3280, 3283, 3479, 3486, 3565, 3574, 3689
Zero-point energy: 260.5 kcal/mol
Entropy at 298.15 K (vibrations below 60 cm^-1 counted as 60): 648.9 J/(mol K)
Rotational constants (GHz): 0.368, 0.154, 0.131

C[C@H]1CC(/C=N\O)(/C=N\O)[C@H](C(=O)Oc2nnns2)C[C@H]1P(C)C, C13H20N5O4PS:

44
C[C@H]1CC(/C=N\O)(/C=N\O)[C@H](C(=O)Oc2nnns2)C[C@H]1P(C)C C13H20N5O4PS
C -0.429 0.137 -1.160
H 2.242 -0.415 -2.005
H -0.323 -3.941 0.296
N 3.311 2.180 -0.736
C 1.667 -0.031 0.859
H 1.616 -2.099 0.465
H 2.721 0.026 1.125
H 0.180 0.339 -2.042
H -0.367 -4.922 -1.181
C 1.438 -1.191 -0.117
H 1.109 -0.239 1.774
H -0.491 2.231 -0.654
N -5.261 0.838 2.882
H -1.465 0.132 -1.497
C -2.259 -2.649 -1.465
C 1.313 2.326 1.545
O 0.612 4.033 0.308
C -3.576 1.166 1.250
N -5.707 1.102 1.713
N -4.772 1.298 0.751
H -2.502 -2.713 -0.403
H 4.775 2.283 0.406
O -2.516 1.327 0.433
C 0.047 -4.021 -0.729
S -3.584 0.801 2.916
H 1.620 2.054 -1.732
H 0.489 4.971 0.470
N 1.043 3.570 1.566
H -2.749 -1.774 -1.890
H -2.660 -3.526 -1.971
H -0.644 -1.387 0.340
H 1.130 -4.126 -0.711
P -0.444 -2.575 -1.751
H 2.367 -2.154 -1.825
H 3.443 -1.088 -0.916
C 1.208 1.365 0.373
C 2.073 1.883 -0.763
O 3.875 1.976 0.533
C 2.424 -1.209 -1.284
C -0.244 1.292 -0.158
C -1.252 1.136 0.945
H 1.650 1.937 2.497
C -0.035 -1.210 -0.558
O -1.073 0.866 2.099

Vibrational wavenumbers, cm⁻¹: 16, 30, 45, 52, 63, 74, 87, 92, 105, 114, 142, 167, 175, 186, 194, 201, 207, 215, 229, 238, 253, 264, 277, 299, 311, 325, 331, 349, 375, 390, 400, 410, 426, 495, 507, 558, 579, 586, 593, 613, 663, 682, 689, 696, 723, 726, 731, 763, 768, 821, 826, 841, 866, 874, 880, 885, 890, 910, 921, 924, 938, 944, 958, 964, 989, 1025, 1034, 1052, 1070, 1090, 1108, 1136, 1164, 1172, 1206, 1222, 1250, 1256, 1262, 1306, 1310, 1316, 1331, 1334, 1342, 1347, 1352, 1362, 1373, 1380, 1394, 1401, 1408, 1427, 1465, 1470, 1476, 1483, 1484, 1491, 1499, 1506, 1508, 1700, 1709, 1811, 2970, 3020, 3022, 3033, 3042, 3057, 3060, 3092, 3103, 3110, 3110, 3112, 3118, 3126, 3127, 3127, 3172, 3192, 3841, 3843
Zero-point energy: 214.7 kcal/mol
Entropy at 298.15 K (vibrations below 60 cm^-1 counted as 60): 699.6 J/(mol K)
Rotational constants (GHz): 0.253, 0.167, 0.114

C[C@H]1CC(/C=N\O)(/C=N\O)[C@@H](C(=O)Oc2nnns2)C[C@@H]1P(C)C, C13H20N5O4PS:

44
C[C@H]1CC(/C=N\O)(/C=N\O)[C@@H](C(=O)Oc2nnns2)C[C@@H]1P(C)C C13H20N5O4PS
C 0.985 -0.713 1.550
H 2.830 -0.917 -4.333
N 1.268 -0.345 5.988
H 1.970 1.004 -2.042
C 0.843 -1.461 -2.190
H 0.823 3.096 -2.362
S 1.819 -0.051 4.430
O 0.203 -1.249 2.549
N 3.209 -2.385 -0.477
H -2.686 1.671 2.251
C -0.021 1.402 -1.327
O 2.553 -0.766 -3.426
C 1.366 -0.750 -0.954
H -3.037 0.895 -2.336
C -0.966 -0.470 0.040
H 0.566 3.364 -0.637
H -0.420 1.479 0.774
P -2.561 1.895 -0.164
H -3.368 0.220 1.487
H -0.490 0.976 -2.222
C 1.366 0.777 -1.167
N -0.255 -1.439 4.773
N 1.354 -1.488 -3.358
H -0.069 -2.040 -2.120
H -1.424 -0.903 -0.850
C -0.900 1.046 -0.116
H 2.634 -4.157 -0.427
H 0.304 -2.196 0.259
H -0.804 3.394 -1.740
C 0.512 -0.968 3.831
C 0.143 2.903 -1.532
H 3.565 -0.448 -0.631
C 2.789 -1.200 -0.677
O 2.166 -3.329 -0.553
N 0.209 -1.061 5.990
H -4.283 1.732 1.517
H -3.542 -0.211 -1.039
H -1.587 -0.760 0.886
H 1.854 1.236 -0.303
C 0.423 -1.113 0.215
O 1.938 -0.029 1.792
C -3.489 0.834 -1.345
C -3.285 1.305 1.417
H -4.504 1.222 -1.424

Vibrational wavenumbers, cm⁻¹: 14, 17, 29, 42, 58, 68, 82, 87, 102, 104, 148, 150, 166, 187, 191, 197, 206, 216, 225, 234, 249, 271, 275, 297, 317, 332, 346, 360, 378, 384, 391, 412, 444, 460, 487, 522, 564, 586, 589, 596, 663, 680, 690, 694, 723, 728, 736, 760, 768, 808, 819, 858, 863, 874, 878, 886, 905, 913, 920, 930, 938, 946, 952, 960, 993, 1015, 1032, 1066, 1085, 1090, 1130, 1149, 1163, 1176, 1218, 1224, 1238, 1253, 1266, 1301, 1310, 1315, 1326, 1330, 1333, 1341, 1353, 1371, 1377, 1380, 1386, 1391, 1409, 1419, 1463, 1474, 1478, 1483, 1485, 1497, 1500, 1504, 1507, 1699, 1708, 1811, 2969, 2999, 3028, 3031, 3031, 3050, 3060, 3085, 3102, 3112, 3116, 3120, 3120, 3121, 3122, 3131, 3178, 3192, 3840, 3843
Zero-point energy: 214.4 kcal/mol
Entropy at 298.15 K (vibrations below 60 cm^-1 counted as 60): 704.4 J/(mol K)
Rotational constants (GHz): 0.248, 0.163, 0.116

C[C@H]1C[C@](/C=N\O)(/C=N/O)C[C@@H](OC(=O)c2cc(CN)cnn2)S1, C14H19N5O4S:

43
C[C@H]1C[C@](/C=N\O)(/C=N/O)C[C@@H](OC(=O)c2cc(CN)cnn2)S1 C14H19N5O4S
H -1.524 -1.786 -0.896
O 1.043 -4.997 -3.016
S 0.171 -1.646 1.500
H 2.402 -3.167 -2.192
H 1.852 -3.555 2.819
H 0.279 4.076 1.290
H -1.430 6.897 0.885
O -0.814 0.400 0.205
C -0.250 1.545 0.607
C -0.515 -1.483 -1.182
H -3.859 5.188 1.475
N -0.006 6.389 2.297
H -0.587 -0.824 -2.049
C -3.056 4.483 1.299
C -0.781 3.891 1.206
H 1.108 -5.743 -3.618
C -1.720 4.873 1.433
C 1.355 -4.022 1.970
C 0.289 -2.736 -1.560
H 3.289 -0.174 -3.196
H -1.503 -3.061 -2.861
C -1.366 6.291 1.791
H 2.120 -2.625 0.531
N 1.905 -1.199 -2.490
H 0.059 5.990 3.224
N -3.456 3.261 0.960
H 1.966 -4.855 1.625
H -2.131 6.673 2.477
C 1.151 -3.025 0.840
H 0.273 7.357 2.371
H 1.063 -0.299 -0.280
O 0.933 1.722 0.750
H 1.030 -4.548 -0.662
C 0.078 -0.689 -0.040
C -1.258 2.627 0.856
C 1.652 -2.387 -2.111
O 3.215 -1.105 -2.975
C 0.456 -3.675 -0.348
N -2.545 2.318 0.731
N -0.232 -4.490 -3.315
H -0.530 -4.021 -0.032
H 0.396 -4.416 2.307
C -0.519 -3.455 -2.630

Vibrational wavenumbers, cm⁻¹: 10, 24, 30, 40, 47, 50, 73, 88, 93, 117, 132, 151, 157, 177, 186, 198, 229, 241, 246, 252, 264, 293, 319, 323, 357, 385, 405, 408, 415, 419, 424, 432, 444, 484, 492, 531, 532, 553, 600, 628, 675, 709, 732, 747, 794, 799, 823, 841, 850, 881, 903, 917, 922, 943, 945, 963, 972, 981, 981, 1007, 1015, 1035, 1037, 1057, 1086, 1104, 1106, 1122, 1132, 1140, 1165, 1184, 1186, 1216, 1231, 1244, 1283, 1293, 1302, 1308, 1313, 1339, 1346, 1349, 1360, 1381, 1386, 1398, 1412, 1414, 1436, 1439, 1467, 1474, 1488, 1499, 1504, 1506, 1588, 1641, 1666, 1694, 1702, 1782, 2995, 3032, 3037, 3043, 3047, 3063, 3096, 3100, 3115, 3125, 3130, 3149, 3164, 3171, 3230, 3513, 3604, 3839, 3841
Zero-point energy: 212.7 kcal/mol
Entropy at 298.15 K (vibrations below 60 cm^-1 counted as 60): 692.0 J/(mol K)
Rotational constants (GHz): 0.443, 0.092, 0.090